**Calculated bonds broken and formed (isolated molecules, 298.15 K, bond dissociation enthalpies in kJ/mol, from a machine-learned potential, ±2 kJ/mol)**

C#Cc1cccnc1 + CCl -> C#Cc1cnccc1C + Cl
Broken: C-H in C#Cc1cccnc1 474, C-Cl in CCl 350
Formed: C-C in C#Cc1cnccc1C 442, H-Cl in Cl 431
ΔH = 824 - 873 = -49 kJ/mol

C#Cc1cccnc1C#N + CCl -> CC#N + C#Cc1cccnc1Cl
Broken: C-C in C#Cc1cccnc1C#N 526, C-Cl in CCl 350
Formed: C-C in CC#N 512, C-Cl in C#Cc1cccnc1Cl 387
ΔH = 876 - 899 = -23 kJ/mol